Enthalpies of homolysis (computed, gas phase, 298.15 K, ±0.02 eV):

Nc1ncccc1F

bond: radicals formed, enthalpy of homolysis (eV)
C-N: [NH2] (amino radical) + Fc1[c]nccc1, 4.595
C-F: Nc1[c]cccn1 + [F] (fluorine atom), 5.435
N-H: [NH]c1ncccc1F + [H] (hydrogen atom), 4.189
C-H: Nc1n[c]ccc1F + [H] (hydrogen atom), 4.714
C-H: Nc1nc[c]cc1F + [H] (hydrogen atom), 4.963
C-H: Nc1ncc[c]c1F + [H] (hydrogen atom), 4.976

Nc1ncccc1O

C-N: [NH2] (amino radical) + Oc1[c]nccc1, 4.499
C-O: Nc1[c]cccn1 + [OH] (hydroxyl radical), 4.814
N-H: [NH]c1ncccc1O + [H] (hydrogen atom), 3.762
C-H: Nc1n[c]ccc1O + [H] (hydrogen atom), 4.713
C-H: Nc1nc[c]cc1O + [H] (hydrogen atom), 4.952
C-H: Nc1ncc[c]c1O + [H] (hydrogen atom), 4.893
O-H: Nc1ncccc1[O] + [H] (hydrogen atom), 3.375

Nc1ncccc1S

C-N: [NH2] (amino radical) + Sc1[c]nccc1, 4.628
C-S: Nc1[c]cccn1 + [SH] (sulfanyl radical), 3.882
N-H: [NH]c1ncccc1S + [H] (hydrogen atom), 3.988
C-H: Nc1n[c]ccc1S + [H] (hydrogen atom), 4.670
C-H: Nc1nc[c]cc1S + [H] (hydrogen atom), 4.961
C-H: Nc1ncc[c]c1S + [H] (hydrogen atom), 4.897
S-H: Nc1ncccc1[S] + [H] (hydrogen atom), 3.294